Calculated bond lengths and angles (isolated molecules, atoms numbered as in the SMILES, hydrogens last)

**CC[C@@]12S[C@H](Br)CC[C@@H]1CCCC[C@@]2(C(C)=O)S(N)(=O)=O**

| bond | length (Å) |
| --- | --- |
| C1-C2 | 1.536 |
| C2-C3 | 1.556 |
| C3-S4 | 1.864 |
| S4-C5 | 1.803 |
| C5-Br6 | 1.945 |
| C5-C7 | 1.509 |
| C7-C8 | 1.527 |
| C8-C9 | 1.542 |
| C9-C10 | 1.536 |
| C10-C11 | 1.523 |
| C11-C12 | 1.529 |
| C12-C13 | 1.529 |
| C13-C14 | 1.553 |
| C14-C15 | 1.572 |
| C15-C16 | 1.509 |
| C15=O17 | 1.213 |
| C14-S18 | 1.843 |
| S18-N19 | 1.623 |
| S18=O20 | 1.430 |
| S18=O21 | 1.428 |
| C9-C3 | 1.553 |
| C14-C3 | 1.590 |

| angle | value (degrees) |
| --- | --- |
| C1-C2-C3 | 117.4 |
| C2-C3-S4 | 107.6 |
| C2-C3-C9 | 109.7 |
| C2-C3-C14 | 112.2 |
| S4-C3-C9 | 109.0 |
| S4-C3-C14 | 100.9 |
| C9-C3-C14 | 116.8 |
| C3-S4-C5 | 101.4 |
| S4-C5-Br6 | 105.4 |
| S4-C5-C7 | 112.8 |
| Br6-C5-C7 | 111.3 |
| C5-C7-C8 | 109.8 |
| C7-C8-C9 | 114.4 |
| C8-C9-C10 | 108.4 |

**CC[C@@]12SCSC[C@@H]1CCC[C@@]2(N)C(=O)N[C@@H]1CCNC1**

| bond | length (Å) |
| --- | --- |
| C1-C2 | 1.523 |
| C2-C3 | 1.550 |
| C3-S4 | 1.853 |
| S4-C5 | 1.798 |
| C5-S6 | 1.796 |
| S6-C7 | 1.818 |
| C7-C8 | 1.537 |
| C8-C9 | 1.538 |
| C9-C10 | 1.525 |
| C10-C11 | 1.524 |
| C11-C12 | 1.536 |
| C12-N13 | 1.465 |
| C12-C14 | 1.548 |
| C14=O15 | 1.226 |
| C14-N16 | 1.342 |
| N16-C17 | 1.450 |
| C17-C18 | 1.541 |
| C18-C19 | 1.525 |
| C19-N20 | 1.458 |
| N20-C21 | 1.463 |
| C8-C3 | 1.550 |
| C21-C17 | 1.543 |
| C12-C3 | 1.576 |

| angle | value (degrees) |
| --- | --- |
| C1-C2-C3 | 115.4 |
| C2-C3-S4 | 105.0 |
| C2-C3-C8 | 109.3 |
| C2-C3-C12 | 111.5 |
| S4-C3-C8 | 112.1 |
| S4-C3-C12 | 107.8 |
| C8-C3-C12 | 111.0 |
| C3-S4-C5 | 102.9 |
| S4-C5-S6 | 113.5 |
| C5-S6-C7 | 99.3 |
| S6-C7-C8 | 117.3 |
| C7-C8-C9 | 107.3 |
| C7-C8-C3 | 121.0 |
| C9-C8-C3 | 109.0 |

**CC[C@@]12SCSC[C@@H]1CCC[C@]2(N)C(=O)N[C@@H]1CCNC1**

| bond | length (Å) |
| --- | --- |
| C1-C2 | 1.531 |
| C2-C3 | 1.550 |
| C3-S4 | 1.851 |
| S4-C5 | 1.803 |
| C5-S6 | 1.796 |
| S6-C7 | 1.808 |
| C7-C8 | 1.532 |
| C8-C9 | 1.526 |
| C9-C10 | 1.518 |
| C10-C11 | 1.521 |
| C11-C12 | 1.534 |
| C12-N13 | 1.465 |
| C12-C14 | 1.552 |
| C14=O15 | 1.226 |
| C14-N16 | 1.349 |
| N16-C17 | 1.458 |
| C17-C18 | 1.547 |
| C18-C19 | 1.534 |
| C19-N20 | 1.468 |
| N20-C21 | 1.459 |
| C8-C3 | 1.547 |
| C21-C17 | 1.549 |
| C12-C3 | 1.580 |

| angle | value (degrees) |
| --- | --- |
| C1-C2-C3 | 118.4 |
| C2-C3-S4 | 107.1 |
| C2-C3-C8 | 111.5 |
| C2-C3-C12 | 112.2 |
| S4-C3-C8 | 111.5 |
| S4-C3-C12 | 105.2 |
| C8-C3-C12 | 109.2 |
| C3-S4-C5 | 102.0 |
| S4-C5-S6 | 115.3 |
| C5-S6-C7 | 97.1 |
| S6-C7-C8 | 115.1 |
| C7-C8-C9 | 110.5 |
| C7-C8-C3 | 113.5 |
| C9-C8-C3 | 114.2 |

**CC[C@@]12SCSC[C@H]1CCC[C@@]2(N)C(=O)N[C@@H]1CCNC1**

| bond | length (Å) |
| --- | --- |
| C1-C2 | 1.528 |
| C2-C3 | 1.547 |
| C3-S4 | 1.863 |
| S4-C5 | 1.800 |
| C5-S6 | 1.801 |
| S6-C7 | 1.806 |
| C7-C8 | 1.528 |
| C8-C9 | 1.533 |
| C9-C10 | 1.519 |
| C10-C11 | 1.518 |
| C11-C12 | 1.538 |
| C12-N13 | 1.471 |
| C12-C14 | 1.547 |
| C14=O15 | 1.225 |
| C14-N16 | 1.344 |
| N16-C17 | 1.443 |
| C17-C18 | 1.544 |
| C18-C19 | 1.535 |
| C19-N20 | 1.463 |
| N20-C21 | 1.457 |
| C8-C3 | 1.555 |
| C21-C17 | 1.532 |
| C12-C3 | 1.577 |

| angle | value (degrees) |
| --- | --- |
| C1-C2-C3 | 121.3 |
| C2-C3-S4 | 105.4 |
| C2-C3-C8 | 114.6 |
| C2-C3-C12 | 114.1 |
| S4-C3-C8 | 107.6 |
| S4-C3-C12 | 104.8 |
| C8-C3-C12 | 109.6 |
| C3-S4-C5 | 101.5 |
| S4-C5-S6 | 115.1 |
| C5-S6-C7 | 99.8 |
| S6-C7-C8 | 114.6 |
| C7-C8-C9 | 109.7 |
| C7-C8-C3 | 113.3 |
| C9-C8-C3 | 114.0 |

**CC[C@@H]1[C@H](B(O)O)CS[C@H]1C(=O)O**

| bond | length (Å) |
| --- | --- |
| C1-C2 | 1.523 |
| C2-C3 | 1.529 |
| C3-C4 | 1.537 |
| C4-B5 | 1.580 |
| B5-O6 | 1.361 |
| B5-O7 | 1.368 |
| C4-C8 | 1.527 |
| C8-S9 | 1.823 |
| S9-C10 | 1.834 |
| C10-C11 | 1.508 |
| C11=O12 | 1.203 |
| C11-O13 | 1.348 |
| C10-C3 | 1.530 |

| angle | value (degrees) |
| --- | --- |
| C1-C2-C3 | 113.3 |
| C2-C3-C4 | 112.7 |
| C2-C3-C10 | 110.8 |
| C4-C3-C10 | 105.7 |
| C3-C4-B5 | 114.1 |
| C3-C4-C8 | 106.4 |
| B5-C4-C8 | 115.5 |
| C4-B5-O6 | 118.1 |
| C4-B5-O7 | 124.3 |
| O6-B5-O7 | 117.6 |
| C4-C8-S9 | 106.6 |
| C8-S9-C10 | 93.9 |
| S9-C10-C11 | 108.0 |
| S9-C10-C3 | 106.6 |